**Electron affinities of radicals (calculated, isolated molecules, 298.15 K, ±0.6 kcal/mol)**

radical	anion	electron affinity (kcal/mol)
CC([NH])(O)CF	CC([NH-])(O)CF	38.4
CC(N)([O])CF	CC(N)([O-])CF	55.2
C#CCNS(=O)(=O)c1cccc(C[O])c1	C#CCNS(=O)(=O)c1cccc(C[O-])c1	66.0
C#CC[N]S(=O)(=O)c1cccc(CO)c1	C#CC[N-]S(=O)(=O)c1cccc(CO)c1	78.9
[C]#CCNS(=O)(=O)c1cccc(CO)c1	[C-]#CCNS(=O)(=O)c1cccc(CO)c1	98.2